## Conformers (calculated, gas phase, atoms numbered as in the SMILES, hydrogens last, ±0.4 kJ/mol)

### O=C(CS[C@H]1NCCS1)[C@H]1CCNc2ccccc21

conformer: shape, relative energy (kJ/mol)
1: O1-C2-C3-S4 12°; C2-C3-S4-C5 57°; C3-S4-C5-N6 -97°; O1-C2-C10-C11 8°; hydrogen bond N6-H···O1 2.09 Å, 0.00
2: O1-C2-C3-S4 128°; C2-C3-S4-C5 -70°; C3-S4-C5-N6 -52°; O1-C2-C10-C11 -9°, 2.69
3: O1-C2-C3-S4 -5°; C2-C3-S4-C5 -91°; C3-S4-C5-N6 57°; O1-C2-C10-C11 65°, 7.52
4: O1-C2-C3-S4 1°; C2-C3-S4-C5 67°; C3-S4-C5-N6 68°; O1-C2-C10-C11 7°, 8.74
5: O1-C2-C3-S4 7°; C2-C3-S4-C5 -178°; C3-S4-C5-N6 74°; O1-C2-C10-C11 10°, 11.59

### O=C(CS[C@H]1NCCS1)[C@@H]1CCNc2ccccc21

1: O1-C2-C3-S4 -103°; C2-C3-S4-C5 73°; C3-S4-C5-N6 77°; O1-C2-C10-C11 -19°, 0.00
2: O1-C2-C3-S4 -94°; C2-C3-S4-C5 72°; C3-S4-C5-N6 69°; O1-C2-C10-C11 30°, 2.71
3: O1-C2-C3-S4 -15°; C2-C3-S4-C5 -84°; C3-S4-C5-N6 59°; O1-C2-C10-C11 -98°, 3.61
4: O1-C2-C3-S4 -15°; C2-C3-S4-C5 -85°; C3-S4-C5-N6 60°; O1-C2-C10-C11 -104°, 3.71
5: O1-C2-C3-S4 -15°; C2-C3-S4-C5 -80°; C3-S4-C5-N6 65°; O1-C2-C10-C11 -2°, 4.05

### CC[C@@H]1CC[C@H](c2ccccc2)CC1

1: C1-C2-C3-C4 -62°; C5-C6-C7-C8 -62°; C2 on C3 axial; C7 on C6 equatorial, 0.00
2: C1-C2-C3-C4 -178°; C5-C6-C7-C8 -69°, 18.56
3: C1-C2-C3-C4 -58°; C5-C6-C7-C8 123°, 21.98
4: C1-C2-C3-C4 -165°; C5-C6-C7-C8 139°, 22.18

### N#CCc1ccc(O)o1

1: C2-C3-C4-C5 -116°; C6-C7-O8-H14 171°, 0.00
2: C2-C3-C4-C5 -1°; C6-C7-O8-H14 1°, 0.61